**Computed acidities (gas phase, 298.15 K, machine-learned potential, ±0.5 kcal/mol)**

**O=C1OC(O)CC1S**

ion formed	atom	deprotonation enthalpy (kcal/mol)
O=C1OC(O)CC1[S-]	S	330.1
O=C1OC(O)C[C-]1S	C	354.5

**CN(CCC#N)[N+](=O)[O-]**

ion formed	atom	deprotonation enthalpy (kcal/mol)
CN(C[CH-]C#N)[N+](=O)[O-]	C	354.3

**NC(=O)c1ncccn1**

ion formed	atom	deprotonation enthalpy (kcal/mol)
[NH-]C(=O)c1ncccn1	N	362.7

**O=C1CC(CO)CN1**

ion formed	atom	deprotonation enthalpy (kcal/mol)
O=C1CC(CO)C[N-]1	N	355.8
O=C1CC(C[O-])CN1	O	364.7
O=C1[CH-]C(CO)CN1	C	368.9